Calculated tautomers (isolated molecules, 298.15 K, ±0.4 kcal/mol)

tautomer A: tautomer B | ΔH (A to B) (kcal/mol) | ΔG (A to B) (kcal/mol)
CC(=O)COCC#N: CC(O)=COCC#N | 7.9 | 8.3
CC(=O)COCC#N: C=C(O)COCC#N | 10.3 | 11.1
CC(=O)COCC(C)(C)C: C=C(O)COCC(C)(C)C | 10.9 | 11.7
CC(=O)COCC(C)(C)C: CC(O)=COCC(C)(C)C | 7.2 | 7.8
CC(=O)COCC(C)=O: C=C(O)COCC(C)=O | 8.7 | 9.8
CC(=O)COCC(C)=O: C=C(O)COCC(=C)O | 20.6 | 22.0
CC(=O)COCC(C)=O: CC(O)=COC=C(C)O | 14.0 | 15.2
CC(=O)COCC(C)=O: C=C(O)COC=C(C)O | 18.3 | 19.3
CC(=O)COCC(C)C: CC(O)=COCC(C)C | 7.1 | 7.8
CC(=O)COCC(C)C: C=C(O)COCC(C)C | 10.3 | 11.5